**Bonds broken and formed, calculated (isolated molecules, 298.15 K, bond dissociation enthalpies in kJ/mol, machine-learned potential, ±2 kJ/mol)**

C=CCCN=C=O + ammonia (N) → C=CCN + CN=C=O: ΔH 50.0 kJ/mol
  broken: C-C in C=CCCN=C=O 293.3, N-H in ammonia (N) 448.6
  formed: C-N in C=CCN 297.2, C-H in CN=C=O 394.7

OCC1CCCC(CO)N1 + hydrogen ([H][H]) → OCC1CCCCN1 + methanol (CO): ΔH -9.9 kJ/mol
  broken: C-C in OCC1CCCC(CO)N1 343.0, H-H in hydrogen ([H][H]) 435.4
  formed: C-H in OCC1CCCCN1 386.7, C-H in methanol (CO) 401.6